Acidities of CC(=O)NC(C)(C)CS, computed (isolated molecules, 298.15 K, ±0.5 kcal/mol)

| ion formed | atom | deprotonation enthalpy (kcal/mol) |
| --- | --- | --- |
| CC(=O)NC(C)(C)C[S-] | S | 340.2 |
| CC(=O)[N-]C(C)(C)CS | N | 352.9 |
| [CH2-]C(=O)NC(C)(C)CS | C | 369.4 |